**Proton affinities of NCN1CCN(c2ccccc2)CC1 (computed, isolated molecules, 298.15 K, ±0.6 kcal/mol)**

ion formed	atom	proton affinity (kcal/mol)
NC[NH+]1CCN(c2ccccc2)CC1	N	233.1
NCN1CC[NH+](c2ccccc2)CC1	N	232.1